## Computed heats of reaction (isolated molecules, 298.15 K, ±3 kJ/mol)

reaction	heat of reaction (kJ/mol)	ΔG (kJ/mol)
Cc1cccc(C=Cc2ccncc2)c1 + ClCl ⇌ Cc1cccc(C=Cc2ccncc2)c1Cl + Cl	-123.1	-116.1
N#Cc1ccc2ccc(N)nc2c1 + C ⇌ C#N + Cc1ccc2ccc(N)nc2c1	36.4	33.0
Nc1nc(C2CC2)c[nH]1 + ClCl ⇌ Nc1nc(C2(Cl)CC2)c[nH]1 + Cl	-131.0	-127.2
N#CCC1C=COC=C1 + ClCl ⇌ N#CC(Cl)C1C=COC=C1 + Cl	-101.7	-99.0